# Enthalpies of isomers (calculated, isolated molecules, 298.15 K, machine-learned potential, ±1 kJ/mol)

## C10H12F2N2O7S3

| isomer | enthalpy above the lowest of these (kJ/mol) |
| --- | --- |
| NS(=O)(=O)[C@H]1O[C@H]1S(=O)(=O)CS(=O)(=O)Nc1ccccc1C(F)F | 0.0 |
| NS(=O)(=O)[C@H]1O[C@@H]1S(=O)(=O)CS(=O)(=O)Nc1ccccc1C(F)F | 4.1 |

## C14H16BrF3N2O4

| isomer | enthalpy above the lowest of these (kJ/mol) |
| --- | --- |
| O=C(N[C@H]1CCC[C@@H](OC(F)(F)F)C1)c1oc(Br)cc1C/C=N/O | 0.0 |
| O=C(N[C@H]1CCC[C@@H](OC(F)(F)F)C1)c1oc(Br)cc1C/C=N\O | 2.9 |
| O=C(N[C@H]1CCC[C@H](OC(F)(F)F)C1)c1oc(Br)cc1C/C=N\O | 4.1 |
| O=C(N[C@H]1CCC[C@H](OC(F)(F)F)C1)c1oc(Br)cc1C/C=N/O | 4.5 |

## C7H11ClO

| isomer | enthalpy above the lowest of these (kJ/mol) |
| --- | --- |
| OC[C@H]1C[C@@H]1/C=C\CCl | 0.0 |
| OC[C@H]1C[C@H]1/C=C\CCl | 0.2 |
| OC[C@H]1C[C@@H]1/C=C/CCl | 0.7 |
| OC[C@H]1C[C@H]1/C=C/CCl | 2.0 |

## C9H11NO4

| isomer | enthalpy above the lowest of these (kJ/mol) |
| --- | --- |
| C=CC[C@H]1C(=O)NC(=O)[C@@H]1C(=O)OC | 0.0 |
| C=CC[C@H]1C(=O)NC(=O)[C@H]1C(=O)OC | 6.7 |

## C9H15BrO2S2

| isomer | enthalpy above the lowest of these (kJ/mol) |
| --- | --- |
| C[C@H]1CS[C@H]2[C@@H](S)[C@@H](Br)[C@@H](CO)O[C@H]21 | 0.0 |
| C[C@H]1CS[C@@H]2[C@H](S)[C@@H](Br)[C@@H](CO)O[C@@H]21 | 2.5 |
| C[C@H]1CS[C@H]2[C@H](S)[C@@H](Br)[C@@H](CO)O[C@H]21 | 3.6 |
| C[C@H]1CS[C@H]2[C@H](S)[C@H](Br)[C@H](CO)O[C@H]21 | 5.8 |

## C13H16O

| isomer | enthalpy above the lowest of these (kJ/mol) |
| --- | --- |
| O=C[C@H]1CCCC[C@@H]1c1ccccc1 | 0.0 |
| O=C[C@H]1CCCC[C@H]1c1ccccc1 | 5.9 |

## C13H16N4OS

| isomer | enthalpy above the lowest of these (kJ/mol) |
| --- | --- |
| c1snc2nnc(O[C@]34CCCN[C@H]3CCC4)cc12 | 0.0 |
| c1snc2nnc(O[C@]34CCCN[C@@H]3CCC4)cc12 | 10.5 |

## C5H6FNO

| isomer | enthalpy above the lowest of these (kJ/mol) |
| --- | --- |
| N#C[C@H](F)C[C@@H]1CO1 | 0.0 |
| N#C[C@H](F)C[C@H]1CO1 | 0.9 |